Electron affinities of radicals, computed (gas phase, 298.15 K, ±2 kJ/mol)

| radical | anion | electron affinity (kJ/mol) |
| --- | --- | --- |
| C=CC(C[NH])SC=Cc1ccc([N+](=O)[O-])cc1 | C=CC(C[NH-])SC=Cc1ccc([N+](=O)[O-])cc1 | 156.9 |
| C=CC(CO)SC=C[O] | C=CC(CO)SC=C[O-] | 229.4 |
| C=CC(Cc1ccccc1)SC=CC[O] | C=CC(Cc1ccccc1)SC=CC[O-] | 229.8 |
| C=CC(CC[O])SC=COC(C)=O | C=CC(CC[O-])SC=COC(C)=O | 232.6 |
| [CH2]C(=O)OC=CSC(C=C)CCO | C=CC(CCO)SC=COC([CH2-])=O | 246.7 |
| C=CC(C[O])SC=CC(=O)OC | C=CC(C[O-])SC=CC(=O)OC | 249.3 |
| C=CC(C[O])SC=CC=O | C=CC(C[O-])SC=CC=O | 277.9 |
| C=CC(CC[O])SC=C[N+](=O)[O-] | C=CC(CC[O-])SC=C[N+](=O)[O-] | 282.4 |